# Computed conformers of O[C@H](/C=C/Cl)c1ccc(F)cc1 (gas phase, atoms numbered as in the SMILES, hydrogens last, ±0.004 eV)

| conformer | shape | energy above the lowest (eV) |
| --- | --- | --- |
| 1 | H13-O1-C2-C3 171°; O1-C2-C3-C4 -2°; O1-C2-C6-C7 61° | 0.000 |
| 2 | H13-O1-C2-C3 -51°; O1-C2-C3-C4 117°; O1-C2-C6-C7 14° | 0.009 |
| 3 | H13-O1-C2-C3 -178°; O1-C2-C3-C4 -133°; O1-C2-C6-C7 -135° | 0.023 |
| 4 | H13-O1-C2-C3 -63°; O1-C2-C3-C4 -8°; O1-C2-C6-C7 39° | 0.059 |